# Computed conformers of COC[C@@](N)(C#N)CNC(C)=O (gas phase, atoms numbered as in the SMILES, hydrogens last, ±0.1 kcal/mol)

conformer: shape, relative energy (kcal/mol)
- 1: C1-O2-C3-C4 161°; O2-C3-C4-N5 56°; C3-C4-N5-H18 -171°; C3-C4-C8-N9 -69°; C4-C8-N9-C10 97°, 0.00
- 2: C1-O2-C3-C4 174°; O2-C3-C4-N5 177°; C3-C4-N5-H18 146°; C3-C4-C8-N9 179°; C4-C8-N9-C10 -92°; hydrogen bond N5-H···O12 2.29 Å, 0.50
- 3: C1-O2-C3-C4 172°; O2-C3-C4-N5 175°; C3-C4-N5-H18 -154°; C3-C4-C8-N9 63°; C4-C8-N9-C10 91°; hydrogen bond N5-H···O12 2.24 Å, 0.54
- 4: C1-O2-C3-C4 -170°; O2-C3-C4-N5 -167°; C3-C4-N5-H18 63°; C3-C4-C8-N9 -64°; C4-C8-N9-C10 88°, 0.90
- 5: C1-O2-C3-C4 172°; O2-C3-C4-N5 171°; C3-C4-N5-H18 149°; C3-C4-C8-N9 44°; C4-C8-N9-C10 85°; hydrogen bond N5-H···O12 2.12 Å, 1.05